Calculated isomers of C4H7ClN2O2 (isolated molecules, 298.15 K, ±0.8 kJ/mol):

| isomer | ΔH relative to the lowest isomer listed (kJ/mol) |
| --- | --- |
| NCCC(=O)O/N=C/Cl | 9 |
| NCCC(=O)O/N=C\Cl | 0 |